**Electron affinities of radicals (computed, isolated molecules, 298.15 K, ±2 kJ/mol)**

| radical | anion | electron affinity (kJ/mol) |
| --- | --- | --- |
| [CH2]C(=O)Nc1cncc(C(C)C)c1 | [CH2-]C(=O)Nc1cncc(C(C)C)c1 | 210 |
| [CH2]C(=O)Nc1cncc(C(F)(F)F)c1 | [CH2-]C(=O)Nc1cncc(C(F)(F)F)c1 | 229 |
| CC(=O)[N]c1cncc(C(C)C)c1 | CC(=O)[N-]c1cncc(C(C)C)c1 | 281 |
| CC(=O)[N]c1cncc(C(F)(F)F)c1 | CC(=O)[N-]c1cncc(C(F)(F)F)c1 | 320 |